# Isomers (computed, isolated molecules, 298.15 K)

## C10H18FN (±0.2 kcal/mol)

| isomer | enthalpy above the lowest of these (kcal/mol) |
| --- | --- |
| C=C[C@H]1CC[C@@H](F)C[C@@H]1N(C)C | 0.0 |
| C=C[C@H]1CC[C@H](F)C[C@@H]1N(C)C | 0.0 |
| C=C[C@H]1CC[C@H](F)C[C@H]1N(C)C | 1.7 |
| C=C[C@H]1CC[C@@H](F)C[C@H]1N(C)C | 2.0 |

## C16H21ClN2O2S (±0.3 kcal/mol)

| isomer | enthalpy above the lowest of these (kcal/mol) |
| --- | --- |
| O=C(c1ccncn1)[C@H]1CCC[C@H]2CSCC[C@H](Cl)[C@@]21CO | 0.0 |
| O=C(c1ccncn1)[C@H]1CCC[C@@H]2CSCC[C@H](Cl)[C@@]21CO | 0.3 |
| O=C(c1ccncn1)[C@H]1CCC[C@H]2CSCC[C@@H](Cl)[C@@]21CO | 0.7 |
| O=C(c1ccncn1)[C@H]1CCC[C@H]2CSCC[C@@H](Cl)[C@]21CO | 2.2 |

## C9H16F3NO4S (±0.3 kcal/mol)

| isomer | enthalpy above the lowest of these (kcal/mol) |
| --- | --- |
| CO[C@H]1CCCCC[C@]1(OC(F)(F)F)S(N)(=O)=O | 0.0 |
| CO[C@H]1CCCCC[C@@]1(OC(F)(F)F)S(N)(=O)=O | 1.3 |

## C12H14O (±0.2 kcal/mol)

| isomer | enthalpy above the lowest of these (kcal/mol) |
| --- | --- |
| c1ccc([C@H](C2CC2)[C@H]2CO2)cc1 | 0.0 |
| c1ccc([C@H](C2CC2)[C@@H]2CO2)cc1 | 0.1 |

## C10H13NO2 (±0.2 kcal/mol)

| isomer | enthalpy above the lowest of these (kcal/mol) |
| --- | --- |
| CO/C(C)=N/COc1ccccc1 | 0.0 |
| CO/C(C)=N\COc1ccccc1 | 4.8 |

## C5H6N2S2 (±0.4 kcal/mol)

| isomer | enthalpy above the lowest of these (kcal/mol) |
| --- | --- |
| NC(=S)Nc1cccs1 | 0.0 |
| N#CCCSSCC#N | 13.1 |

## C9H10N4O2S (±0.7 kcal/mol)

| isomer | enthalpy above the lowest of these (kcal/mol) |
| --- | --- |
| CSc1nccc2ncn(C(=O)OCN)c12 | 0.0 |
| CS(=O)(=O)c1ncc2cc(N)cc(N)c2n1 | 7.7 |
| Nc1ncccc1S(=O)(=O)Nc1ccc[nH]1 | 12.1 |
| NCc1cc(S(N)(=O)=O)c2ncncc2c1 | 12.4 |
| NNc1cccc(Nc2ncc(O)s2)c1O | 37.5 |

## C7H12O (±0.18 kcal/mol)

| isomer | enthalpy above the lowest of these (kcal/mol) |
| --- | --- |
| CC[C@H]1C[C@@H]1C(C)=O | 0.0 |
| CC[C@H]1C[C@H]1C(C)=O | 1.1 |